Vibrations, calculated (gas phase, harmonic)

CN(CS(C)(=O)=O)C(=O)C[S@](C)=O, C6H13NO4S2:

Harmonic vibrations (cm^-1): 51, 53, 72, 100, 115, 136, 161, 190, 215, 221, 240, 252, 257, 296, 331, 353, 374, 400, 430, 462, 488, 534, 571, 643, 695, 698, 758, 802, 816, 880, 922, 962, 984, 993, 996, 1042, 1094, 1131, 1149, 1156, 1174, 1219, 1266, 1326, 1328, 1341, 1365, 1375, 1427, 1437, 1455, 1456, 1464, 1470, 1479, 1488, 1507, 1539, 1707, 3045, 3046, 3046, 3075, 3094, 3134, 3151, 3154, 3162, 3164, 3167, 3171, 3174
Zero-point energy: 5.544 eV
Entropy at 298.15 K (vibrations below 60 cm^-1 counted as 60): 513.5 J/(mol K)
Rotational constants (GHz): 1.157, 0.396, 0.387

CN(C)COC(=O)COC(F)(F)F, C6H10F3NO3:

Harmonic vibrations (cm^-1): 28, 45, 46, 65, 95, 106, 186, 217, 234, 259, 266, 287, 371, 397, 442, 469, 515, 527, 601, 622, 643, 680, 696, 826, 860, 872, 910, 1045, 1063, 1079, 1109, 1122, 1127, 1189, 1192, 1230, 1258, 1300, 1324, 1343, 1370, 1381, 1399, 1422, 1450, 1470, 1487, 1489, 1501, 1511, 1516, 1534, 1789, 2990, 3003, 3088, 3090, 3095, 3107, 3129, 3142, 3154, 3179
Zero-point energy: 4.770 eV
Entropy at 298.15 K (vibrations below 60 cm^-1 counted as 60): 488.8 J/(mol K)
Rotational constants (GHz): 1.221, 0.523, 0.439

Nc1ccc(-c2cccc(/C=C/C=O)c2)cc1, C15H13NO:

Harmonic vibrations (cm^-1): 34, 49, 61, 77, 108, 126, 166, 196, 252, 287, 299, 318, 329, 348, 383, 418, 438, 467, 525, 570, 587, 603, 617, 619, 654, 704, 718, 739, 798, 830, 837, 846, 857, 912, 917, 929, 959, 974, 994, 998, 1015, 1022, 1031, 1069, 1092, 1113, 1147, 1148, 1188, 1202, 1211, 1258, 1295, 1311, 1318, 1330, 1340, 1348, 1361, 1418, 1450, 1482, 1516, 1563, 1619, 1631, 1650, 1657, 1674, 1677, 1741, 2920, 3132, 3171, 3171, 3178, 3185, 3187, 3189, 3191, 3196, 3204, 3570, 3673
Zero-point energy: 6.533 eV
Entropy at 298.15 K (vibrations below 60 cm^-1 counted as 60): 513.7 J/(mol K)
Rotational constants (GHz): 0.787, 0.211, 0.170

Nc1ccc(-c2cccc(/C=C\C=O)c2)cc1, C15H13NO:

Harmonic vibrations (cm^-1): 37, 44, 61, 76, 102, 161, 178, 208, 262, 286, 297, 307, 368, 375, 417, 419, 442, 473, 518, 551, 570, 582, 612, 651, 701, 706, 722, 740, 776, 822, 830, 832, 849, 885, 926, 934, 959, 974, 996, 1006, 1014, 1027, 1030, 1064, 1091, 1094, 1114, 1147, 1188, 1192, 1203, 1240, 1287, 1311, 1313, 1332, 1345, 1360, 1388, 1444, 1446, 1478, 1516, 1563, 1617, 1630, 1648, 1656, 1660, 1674, 1734, 2971, 3149, 3170, 3171, 3178, 3182, 3186, 3188, 3188, 3191, 3203, 3571, 3675
Zero-point energy: 6.539 eV
Entropy at 298.15 K (vibrations below 60 cm^-1 counted as 60): 508.4 J/(mol K)
Rotational constants (GHz): 0.753, 0.261, 0.199

CC(=O)Oc1ccc(C(F)(F)F)[nH]1, C7H6F3NO2:

Harmonic vibrations (cm^-1): 14, 43, 63, 85, 100, 124, 216, 293, 298, 372, 402, 404, 445, 544, 574, 592, 602, 604, 641, 709, 742, 763, 782, 866, 927, 959, 1010, 1046, 1057, 1072, 1112, 1159, 1214, 1254, 1258, 1288, 1362, 1413, 1466, 1480, 1487, 1494, 1555, 1642, 1803, 3069, 3145, 3188, 3269, 3281, 3640
Zero-point energy: 3.529 eV
Entropy at 298.15 K (vibrations below 60 cm^-1 counted as 60): 461.1 J/(mol K)
Rotational constants (GHz): 1.811, 0.424, 0.366